Enthalpies of isomers, computed (gas phase, 298.15 K)

**C12H16N6O5S (±4 kJ/mol)**

isomer	enthalpy above the lowest of these (kJ/mol)
C#C[C@@]1(OCC)c2n[nH]nc2N(C)[C@]1(/C(C)=N/O)S(=O)(=O)NC=O	393.9
N#C[C@@]1(N(CCOCN)C(=O)c2nnon2)C[C@H](C(=O)O)CCS1	150.2
Cc1[nH]c(CC(=O)O)nc1C(C)(C)/N=C/c1nnoc1S(N)(=O)=O	0.0

**C13H14O3 (±1.1 kJ/mol)**

isomer	enthalpy above the lowest of these (kJ/mol)
C=C(CO/C=C\Cc1ccccc1)C(=O)O	3.1
C=C(CO/C=C/Cc1ccccc1)C(=O)O	0.0

**C12H15N (±1 kJ/mol)**

isomer	enthalpy above the lowest of these (kJ/mol)
C=CCN/C=C/Cc1ccccc1	3.4
C=CCN/C=C\Cc1ccccc1	0.0

**C4H8BNO3S (±0.8 kJ/mol)**

isomer	enthalpy above the lowest of these (kJ/mol)
CS[C@@H]1NC(=O)[C@@H]1B(O)O	1.2
CS[C@@H]1NC(=O)[C@H]1B(O)O	0.0